Computed enthalpies of isomers (gas phase, 298.15 K)

C5H5NOS (±0.18 kcal/mol)

isomer: ΔH relative to the lowest isomer listed (kcal/mol)
N#C/C=C\[C@@H](S)C=O: 0.0
N#C/C=C/[C@@H](S)C=O: 1.2

C9H18N2O (±0.5 kcal/mol)

CC(=O)N[C@@H]1CCC[C@H](CN)C1: 0.0
CC(=O)[C@@H]1CCC[C@H]1[C@@H](N)CN: 16.3
CCCNC(=O)[C@@H](N)C1CCC1: 23.7
CC(C)[C@@H]1CC(=O)N(N(C)C)C1: 32.1
C1CNC[C@@H]2COCC[C@H]2NC1: 40.8
C1CN[C@@H]2CCCNC[C@@H]2OC1: 42.2
C=CCCO[C@@H]1CNCCCN1: 51.9
CN(C)C/C=C/C(=O)CN(C)C: 57.3

C4H4BrF3 (±0.18 kcal/mol)

FC(F)(F)/C=C/CBr: 0.0
FC(F)(F)/C=C\CBr: 2.2

C12H23NO2S (±0.3 kcal/mol)

CC(C)[C@@]12CCCN[C@H](CO)C[C@@H]1CSO2: 0.0
CC(C)[C@@]12CCCN[C@@H](CO)C[C@@H]1CSO2: 0.3
CC(C)[C@@]12CCCN[C@H](CO)C[C@H]1CSO2: 1.6
CC(C)[C@@]12CCCN[C@@H](CO)C[C@H]1CSO2: 2.4

C12H13NO2 (±0.2 kcal/mol)

N#Cc1ccc(/C=C/[C@@H](O)CCO)cc1: 0.0
N#Cc1ccc(/C=C\[C@@H](O)CCO)cc1: 2.1

C8H10N2O2 (±0.2 kcal/mol)

NC/C=N/C(=O)Cc1ccco1: 0.0
NC/C=N\C(=O)Cc1ccco1: 1.3

C8H9NO (±0.2 kcal/mol)

Cc1cccc(/C=N/O)c1: 0.0
Cc1cccc(/C=N\O)c1: 2.2

C11H11NO3 (±0.7 kcal/mol)

CC(=O)NC(=O)C(=O)Cc1ccccc1: 0.0
CC(=O)CC(=O)Nc1cccc(C=O)c1: 6.9
O=C(O)C/C=N\C(=O)Cc1ccccc1: 9.6
CN(C)c1cc2ccc(C(=O)O)cc2o1: 10.4
Nc1ccc(C(=O)/C=C\[C@@H](O)C=O)cc1: 32.6
NC(=O)/C=C\[C@@H](C=O)Oc1ccccc1: 32.8
C#CC[C@@H](NOc1ccccc1)C(=O)O: 85.2
C=C(/C=C/c1ccc([N+](=O)[O-])cc1)CO: 99.9
C=CCO/C=C\c1ccc([N+](=O)[O-])cc1: 110.4
C/C(=C\c1ccc([N+](=O)[O-])cc1)[C@@H]1CO1: 113.2
O=[N+]([O-])c1ccc(C=C=CCCO)cc1: 113.9
O=[N+]([O-])c1ccc([C@@H]2O[C@H]2C2CC2)cc1: 119.6